**Conformers (computed, gas phase, atoms numbered as in the SMILES, hydrogens last, ±0.1 kcal/mol)**

CC(=O)Nc1cc([N+](=O)[O-])cc(C(N)=O)n1:

conformer: shape, ΔE (kcal/mol)
- 1: C1-C2-N4-C5 -176°; C2-N4-C5-C6 -1°; C6-C7-N8-O9 178°; C11-C12-C13-N14 180°; C12-C13-N14-H23 -180°, 0.00
- 2: C1-C2-N4-C5 -2°; C2-N4-C5-C6 -179°; C6-C7-N8-O9 180°; C11-C12-C13-N14 180°; C12-C13-N14-H23 180°, 3.70
- 3: C1-C2-N4-C5 1°; C2-N4-C5-C6 -1°; C6-C7-N8-O9 -1°; C11-C12-C13-N14 -179°; C12-C13-N14-H23 -179°, 4.17
- 4: C1-C2-N4-C5 -179°; C2-N4-C5-C6 175°; C6-C7-N8-O9 -1°; C11-C12-C13-N14 -179°; C12-C13-N14-H23 0°, 4.88
- 5: C1-C2-N4-C5 178°; C2-N4-C5-C6 2°; C6-C7-N8-O9 2°; C11-C12-C13-N14 -32°; C12-C13-N14-H23 -21°, 6.13

CC(=O)Oc1cc(C(C)=O)nc(C(C)=O)c1:

- 1: C1-C2-O4-C5 178°; C2-O4-C5-C6 -51°; C6-C7-C8-C9 178°; N11-C12-C13-C14 1°, 0.00
- 2: C1-C2-O4-C5 176°; C2-O4-C5-C6 -57°; C6-C7-C8-C9 177°; N11-C12-C13-C14 2°, 0.01
- 3: C1-C2-O4-C5 180°; C2-O4-C5-C6 134°; C6-C7-C8-C9 -180°; N11-C12-C13-C14 -176°, 4.52
- 4: C1-C2-O4-C5 0°; C2-O4-C5-C6 -91°; C6-C7-C8-C9 -179°; N11-C12-C13-C14 -2°, 5.03

CC(=O)Oc1cc(C(C)=O)nc(C(F)(F)F)c1:

- 1: C1-C2-O4-C5 178°; C2-O4-C5-C6 134°; C6-C7-C8-C9 180°; N11-C12-C13-F14 -63°, 0.00
- 2: C1-C2-O4-C5 177°; C2-O4-C5-C6 -51°; C6-C7-C8-C9 178°; N11-C12-C13-F14 58°, 0.23
- 3: C1-C2-O4-C5 -11°; C2-O4-C5-C6 -65°; C6-C7-C8-C9 -176°; N11-C12-C13-F14 -62°, 5.33
- 4: C1-C2-O4-C5 179°; C2-O4-C5-C6 -45°; C6-C7-C8-C9 3°; N11-C12-C13-F14 178°, 5.98